Electron affinities of radicals, computed (gas phase, 298.15 K, from a machine-learned potential, ±0.5 kcal/mol):

radical	anion	electron affinity (kcal/mol)
C=CC=C=CCC[O]	C=CC=C=CCC[O-]	50.0